Computed electron affinities of radicals (gas phase, 298.15 K, ±0.5 kcal/mol)

| radical | anion | electron affinity (kcal/mol) |
| --- | --- | --- |
| [CH2]C(=O)C1CCCC1C | [CH2-]C(=O)C1CCCC1C | 44.9 |
| CC(=O)[C]1CCCC1C | CC(=O)[C-]1CCCC1C | 34.5 |
| [NH]C(=O)C=C=O | [NH-]C(=O)C=C=O | 69.4 |
| NCC[N]C(=O)NCBr | NCC[N-]C(=O)NCBr | 73.3 |
| [CH2]S(=O)(=O)c1ncccc1F | [CH2-]S(=O)(=O)c1ncccc1F | 57.5 |
| C=Cc1ccc([N]C(C)=O)[nH]1 | C=Cc1ccc([N-]C(C)=O)[nH]1 | 53.2 |
| [CH2]C(=O)Nc1ccc(C=C)[nH]1 | C=Cc1ccc(NC([CH2-])=O)[nH]1 | 49.8 |
| C=CC1=CC=C(NC(C)=O)[N]1 | C=Cc1ccc(NC(C)=O)[n-]1 | 50.6 |
| [O]B(O)C12CCCCC1CCCN2C(=O)O | O=C(O)N1CCCC2CCCCC21B([O-])O | 74.7 |
| [C]#CCOC(=O)C(O)[N+](=O)[O-] | [C-]#CCOC(=O)C(O)[N+](=O)[O-] | 86.6 |